# Computed geometry and vibrations (gas phase, Å, at the energy minimum)

## CC#CC/C(=N\Cc1ccc(Cl)cc1)OC, C13H14ClNO

30
CC#CC/C(=N\Cc1ccc(Cl)cc1)OC
C -0.82 1.95 0.62
H -2.39 -3.67 0.45
H -1.05 2.81 -1.29
C -1.73 0.44 2.61
C -0.27 2.66 -0.54
H 0.10 3.64 -0.25
H -1.24 0.56 -1.49
H 2.97 1.76 -2.76
H 1.47 -2.53 1.89
N 0.88 0.72 -1.65
C 3.15 2.02 -1.72
C -1.46 -2.00 -0.55
C 0.70 -1.36 0.25
H 3.94 2.75 -1.63
C -1.53 -3.02 0.39
O 2.00 2.64 -1.15
H -1.30 0.74 3.57
C -0.35 -0.05 -1.66
H -0.44 -0.49 -2.65
C 0.88 1.89 -1.16
C -0.46 -3.20 1.26
H 1.57 -0.71 0.20
H -1.46 -0.60 2.42
H -2.29 -1.86 -1.23
H 3.41 1.11 -1.17
C 0.65 -2.38 1.20
C -0.35 -1.16 -0.63
C -1.24 1.28 1.53
Cl -0.54 -4.45 2.45
H -2.81 0.50 2.69

Harmonic vibrations (cm^-1): 24, 40, 44, 53, 59, 82, 114, 167, 189, 194, 214, 259, 269, 281, 310, 331, 360, 367, 413, 430, 453, 487, 503, 581, 640, 677, 704, 711, 791, 817, 824, 842, 856, 932, 958, 983, 1031, 1034, 1054, 1056, 1062, 1108, 1118, 1128, 1173, 1184, 1193, 1207, 1219, 1231, 1270, 1296, 1306, 1320, 1366, 1380, 1418, 1436, 1475, 1480, 1488, 1490, 1491, 1504, 1508, 1530, 1622, 1646, 1734, 2322, 3014, 3044, 3051, 3058, 3058, 3117, 3118, 3125, 3137, 3170, 3170, 3200, 3210, 3214
Zero-point energy: 631 kJ/mol
Entropy at 298.15 K (vibrations below 60 cm^-1 counted as 60): 549.7 J/(mol K)
Rotational constants (GHz): 0.851, 0.253, 0.230

## O[C@H](Cl)/C=C/c1ccncc1, C8H8ClNO

19
O[C@H](Cl)/C=C/c1ccncc1
C 0.42 -0.44 0.46
C -0.28 0.78 0.03
C -0.41 1.85 0.91
H -1.92 2.26 -2.53
C 0.40 -1.61 -0.18
H 2.27 -3.34 1.74
H 0.00 1.78 1.91
O 1.82 -2.54 1.46
H 0.45 -3.66 0.42
C -1.08 2.99 0.51
Cl 2.25 -3.36 -1.02
H -0.16 -1.75 -1.10
C -0.83 0.94 -1.24
N -1.62 3.15 -0.70
C 1.12 -2.81 0.30
H 0.98 -0.36 1.39
H -1.20 3.82 1.19
C -1.48 2.12 -1.55
H -0.75 0.17 -2.00

Harmonic vibrations (cm^-1): 23, 67, 88, 125, 228, 255, 284, 338, 383, 406, 450, 512, 551, 675, 679, 707, 753, 818, 871, 879, 887, 974, 979, 1002, 1004, 1009, 1091, 1108, 1169, 1214, 1236, 1247, 1266, 1281, 1330, 1340, 1370, 1442, 1454, 1532, 1602, 1645, 1712, 3075, 3173, 3175, 3186, 3192, 3194, 3202, 3838
Zero-point energy: 383 kJ/mol
Entropy at 298.15 K (vibrations below 60 cm^-1 counted as 60): 422.4 J/(mol K)
Rotational constants (GHz): 2.798, 0.379, 0.342

## O[C@H](Cl)/C=C\c1ccncc1, C8H8ClNO

19
O[C@H](Cl)/C=C\c1ccncc1
C -1.60 -0.76 1.48
H 1.57 2.88 0.61
C 0.35 1.23 -0.04
H -0.62 -0.35 1.73
C -1.72 -1.13 0.04
Cl -2.75 0.61 1.84
C 2.59 0.56 -1.41
H 1.50 -1.12 -2.17
H -0.52 1.57 0.50
C 1.53 1.98 0.01
C 1.47 -0.24 -1.53
O -1.93 -1.87 2.23
H 3.50 0.32 -1.95
H -2.56 -1.78 -0.18
C 0.32 0.08 -0.82
C -0.87 -0.78 -0.93
H -1.05 -1.20 -1.92
N 2.64 1.66 -0.65
H -1.83 -1.65 3.16

Harmonic vibrations (cm^-1): 43, 66, 96, 159, 206, 307, 327, 358, 388, 419, 433, 513, 565, 652, 680, 707, 763, 798, 815, 862, 898, 987, 998, 1006, 1010, 1038, 1093, 1110, 1128, 1196, 1224, 1245, 1264, 1289, 1308, 1364, 1397, 1441, 1471, 1532, 1596, 1644, 1705, 3111, 3162, 3175, 3176, 3191, 3195, 3202, 3828
Zero-point energy: 384 kJ/mol
Entropy at 298.15 K (vibrations below 60 cm^-1 counted as 60): 417.1 J/(mol K)
Rotational constants (GHz): 1.990, 0.516, 0.455

## N#Cc1ccc([N+](=O)[O-])nn1, C5H2N4O2

13
N#Cc1ccc([N+](=O)[O-])nn1
O 1.98 -2.25 1.16
C -0.23 -0.90 0.50
N -2.91 2.62 -1.33
C -1.29 -0.11 0.10
N 0.27 1.48 -0.82
O 3.31 -0.75 0.31
C -2.02 1.95 -1.00
H -0.35 -1.84 1.02
C 1.02 -0.41 0.19
N 1.28 0.72 -0.44
H -2.32 -0.39 0.28
C -0.97 1.08 -0.56
N 2.22 -1.20 0.58

Harmonic vibrations (cm^-1): 11, 76, 134, 217, 259, 347, 368, 412, 502, 558, 562, 582, 653, 715, 796, 797, 869, 879, 1012, 1051, 1101, 1164, 1184, 1235, 1364, 1373, 1441, 1590, 1608, 1642, 2296, 3223, 3249
Zero-point energy: 199 kJ/mol
Entropy at 298.15 K (vibrations below 60 cm^-1 counted as 60): 388.9 J/(mol K)
Rotational constants (GHz): 4.108, 0.624, 0.542

## CC(=O)CC[C@H](C#N)[Si](C)(C)C, C9H17NOSi

29
CC(=O)CC[C@H](C#N)[Si](C)(C)C
H -0.50 -3.38 -1.03
C -1.30 2.11 1.64
H -1.18 -0.13 -0.03
H -1.57 -2.37 -2.01
H 0.03 0.80 2.66
H -0.18 -3.15 -2.75
H 1.04 0.97 -2.62
C -0.14 -0.40 0.15
C 0.63 0.86 0.58
O -1.81 2.21 0.54
H -2.92 3.11 2.62
H 0.59 1.58 -0.24
H -2.27 1.70 3.49
H 1.68 0.61 0.75
Si 0.52 -1.17 -1.46
H 0.72 2.32 2.18
H 2.69 -2.18 -2.07
C 0.38 0.12 -2.80
H -1.36 3.20 3.49
H -0.64 0.50 -2.87
C -2.02 2.57 2.88
H 0.65 -0.30 -3.77
H 2.93 -0.81 -1.00
C -0.53 -2.66 -1.85
C 2.30 -1.67 -1.19
H 2.38 -2.35 -0.34
C 0.07 1.51 1.83
N -0.06 -2.21 2.04
C -0.12 -1.40 1.21

Harmonic vibrations (cm^-1): 25, 35, 46, 78, 102, 115, 126, 137, 153, 162, 170, 187, 197, 213, 256, 270, 285, 306, 436, 468, 476, 544, 601, 632, 683, 684, 707, 713, 754, 770, 786, 838, 867, 871, 879, 894, 965, 976, 1004, 1088, 1109, 1156, 1200, 1220, 1258, 1292, 1293, 1300, 1337, 1379, 1390, 1412, 1458, 1458, 1460, 1462, 1470, 1470, 1474, 1478, 1483, 1486, 1770, 2268, 3029, 3029, 3029, 3030, 3044, 3048, 3057, 3070, 3108, 3112, 3112, 3113, 3115, 3115, 3117, 3117, 3164
Zero-point energy: 634 kJ/mol
Entropy at 298.15 K (vibrations below 60 cm^-1 counted as 60): 545.8 J/(mol K)
Rotational constants (GHz): 1.233, 0.462, 0.407